# Bonds broken and formed, calculated (gas phase, 298.15 K, bond dissociation enthalpies in kJ/mol, ±1.9 kJ/mol)

C#CCCC(=N)O + S -> C#CCCC(=N)S + O: ΔH 19.3 kJ/mol
  broken: C-O in C#CCCC(=N)O 447.5, S-H in S 380.5
  formed: C-S in C#CCCC(=N)S 312.3, O-H in O 496.4